**Computed hydration of the carbonyl group with O by substituent (gas phase, 298.15 K, machine-learned potential, ±0.4 kcal/mol)**

substituent,molecule,product,reaction enthalpy (kcal/mol)
4-(trifluoromethyl)phenyl,O=CC(Br)Cc1ccc(C(F)(F)F)cc1,OC(O)C(Br)Cc1ccc(C(F)(F)F)cc1,-9.7
4-chlorophenyl,O=CC(Br)Cc1ccc(Cl)cc1,OC(O)C(Br)Cc1ccc(Cl)cc1,-9.7
silyl,O=CC(Br)C[SiH3],OC(O)C(Br)C[SiH3],-9.3
H,CC(Br)C=O,CC(Br)C(O)O,-9.1
tert-butyl,CC(C)(C)CC(Br)C=O,CC(C)(C)CC(Br)C(O)O,-8.3